Conformers, calculated (gas phase, atoms numbered as in the SMILES, hydrogens last, ±0.1 kcal/mol)

COC(=O)[C@H](F)CC#N

conformer,shape,ΔE (kcal/mol)
1,C1-O2-C3-O4 -2°; O2-C3-C5-F6 -4°; C3-C5-C7-C8 61°,0.00
2,C1-O2-C3-O4 0°; O2-C3-C5-F6 -18°; C3-C5-C7-C8 -172°,0.14
3,C1-O2-C3-O4 0°; O2-C3-C5-F6 -96°; C3-C5-C7-C8 -69°,0.41
4,C1-O2-C3-O4 0°; O2-C3-C5-F6 -167°; C3-C5-C7-C8 -176°,0.57
5,C1-O2-C3-O4 1°; O2-C3-C5-F6 174°; C3-C5-C7-C8 52°,0.66

COC(=O)[C@H](F)C[C@H]1CO1

conformer,shape,ΔE (kcal/mol)
1,C1-O2-C3-O4 -5°; O2-C3-C5-F6 19°; C3-C5-C7-C8 62°; C5-C7-C8-C9 -145°,0.00
2,C1-O2-C3-O4 1°; O2-C3-C5-F6 -166°; C3-C5-C7-C8 -167°; C5-C7-C8-C9 -22°,0.89
3,C1-O2-C3-O4 0°; O2-C3-C5-F6 -10°; C3-C5-C7-C8 -162°; C5-C7-C8-C9 -23°,0.96
4,C1-O2-C3-O4 0°; O2-C3-C5-F6 -169°; C3-C5-C7-C8 57°; C5-C7-C8-C9 91°,1.11
5,C1-O2-C3-O4 1°; O2-C3-C5-F6 13°; C3-C5-C7-C8 -175°; C5-C7-C8-C9 93°,1.13

COC(=O)[C@H](F)C[C@@H]1CO1

conformer,shape,ΔE (kcal/mol)
1,C1-O2-C3-O4 8°; O2-C3-C5-F6 -175°; C3-C5-C7-C8 52°; C5-C7-C8-C9 19°,0.00
2,C1-O2-C3-O4 1°; O2-C3-C5-F6 -163°; C3-C5-C7-C8 -177°; C5-C7-C8-C9 142°,0.30
3,C1-O2-C3-O4 0°; O2-C3-C5-F6 -9°; C3-C5-C7-C8 -174°; C5-C7-C8-C9 138°,0.36
4,C1-O2-C3-O4 -6°; O2-C3-C5-F6 6°; C3-C5-C7-C8 58°; C5-C7-C8-C9 26°,0.40
5,C1-O2-C3-O4 1°; O2-C3-C5-F6 -170°; C3-C5-C7-C8 57°; C5-C7-C8-C9 -93°,0.61

COC(=O)[C@H](F)CCl

conformer,shape,ΔE (kcal/mol)
1,C1-O2-C3-O4 -2°; O2-C3-C5-F6 0°; C3-C5-C7-Cl8 60°,0.00
2,C1-O2-C3-O4 1°; O2-C3-C5-F6 179°; C3-C5-C7-Cl8 54°,0.40
3,C1-O2-C3-O4 1°; O2-C3-C5-F6 -115°; C3-C5-C7-Cl8 -66°,0.41
4,C1-O2-C3-O4 1°; O2-C3-C5-F6 0°; C3-C5-C7-Cl8 -171°,0.49
5,C1-O2-C3-O4 0°; O2-C3-C5-F6 -166°; C3-C5-C7-Cl8 -174°,0.71

COC(=O)[C@H](F)CS(C)(=O)=O

conformer,shape,ΔE (kcal/mol)
1,C1-O2-C3-O4 9°; O2-C3-C5-F6 -169°; C3-C5-C7-S8 45°; C5-C7-S8-C9 53°,0.00
2,C1-O2-C3-O4 1°; O2-C3-C5-F6 -165°; C3-C5-C7-S8 -170°; C5-C7-S8-C9 -74°,0.65
3,C1-O2-C3-O4 -7°; O2-C3-C5-F6 12°; C3-C5-C7-S8 57°; C5-C7-S8-C9 62°,0.82
4,C1-O2-C3-O4 0°; O2-C3-C5-F6 -12°; C3-C5-C7-S8 -165°; C5-C7-S8-C9 -74°,0.84
5,C1-O2-C3-O4 0°; O2-C3-C5-F6 -78°; C3-C5-C7-S8 -69°; C5-C7-S8-C9 109°,1.44

COC(=O)[C@H](F)C[N+](=O)[O-]

conformer,shape,ΔE (kcal/mol)
1,C1-O2-C3-O4 -4°; O2-C3-C5-F6 -9°; C3-C5-C7-N8 65°; C5-C7-N8-O9 -31°,0.00
2,C1-O2-C3-O4 0°; O2-C3-C5-F6 -15°; C3-C5-C7-N8 -170°; C5-C7-N8-O9 41°,0.33
3,C1-O2-C3-O4 0°; O2-C3-C5-F6 -172°; C3-C5-C7-N8 -172°; C5-C7-N8-O9 -142°,0.79
4,C1-O2-C3-O4 0°; O2-C3-C5-F6 -88°; C3-C5-C7-N8 -69°; C5-C7-N8-O9 -178°,0.90
5,C1-O2-C3-O4 4°; O2-C3-C5-F6 173°; C3-C5-C7-N8 61°; C5-C7-N8-O9 143°,0.96